Proton affinities, computed (isolated molecules, 298.15 K, machine-learned potential, ±0.5 kcal/mol):

CP(c1ccncc1N)C(F)CC(=O)c1ccccc1

ion formed,atom,proton affinity (kcal/mol)
CP(c1cc[nH+]cc1N)C(F)CC(=O)c1ccccc1,N,236.7
C[PH+](c1ccncc1N)C(F)CC(=O)c1ccccc1,P,227.7
CP(c1ccncc1[NH3+])C(F)CC(=O)c1ccccc1,N,223.2
CP(c1ccncc1N)C(F)CC(=[OH+])c1ccccc1,O,214.3

C=C(C)OCC(F)(F)C1COSC1

ion formed,atom,proton affinity (kcal/mol)
C=C(C)OCC(F)(F)C1CO[SH+]C1,S,199.9

CC(C)C(=O)C1CCCN1

ion formed,atom,proton affinity (kcal/mol)
CC(C)C(=O)C1CCC[NH2+]1,N,231.4

NC1CC2SCC2S1

ion formed,atom,proton affinity (kcal/mol)
[NH3+]C1CC2SCC2S1,N,223.7
NC1CC2[SH+]CC2S1,S,204.6

Oc1ncn[nH]1

ion formed,atom,proton affinity (kcal/mol)
Oc1[nH]nc[nH+]1,N,209.0
Oc1nc[nH+][nH]1,N,205.2
[OH2+]c1ncn[nH]1,O,152.9